A molecule relaxed and distorted: computed positions (Å); atoms in the order of the SMILES, hydrogens last

## C=COC(=O)CC1CCC1

2.809 eV higher:
atom x y z
C1 0.180 4.046 2.195
C2 0.700 2.904 1.819
O3 -0.182 2.119 0.949
C4 0.536 1.010 0.487
O5 1.591 0.652 0.746
C6 -0.507 0.203 -0.456
C7 0.020 -0.935 -0.987
C8 -0.870 -1.959 -1.796
C9 -0.177 -3.097 -1.174
C10 0.284 -2.052 -0.066
H11 0.752 4.643 3.031
H12 -0.803 4.455 1.962
H13 1.597 2.514 2.086
H14 -0.772 0.963 -1.344
H15 -1.447 0.199 0.074
H16 1.062 -0.748 -1.566
H17 -0.635 -1.726 -2.945
H18 -1.932 -1.731 -1.511
H19 -0.877 -3.921 -0.776
H20 0.685 -3.406 -1.655
H21 -0.602 -2.092 0.872
H22 1.196 -2.266 0.416

Relaxed:
atom x y z
C1 0.155 4.060 2.313
C2 0.658 2.936 1.822
O3 -0.096 2.174 0.952
C4 0.481 1.045 0.455
O5 1.592 0.685 0.734
C6 -0.467 0.345 -0.477
C7 0.090 -0.955 -1.002
C8 -0.828 -1.844 -1.870
C9 -0.200 -3.078 -1.185
C10 0.245 -2.148 -0.033
H11 0.749 4.649 2.992
H12 -0.833 4.401 2.045
H13 1.635 2.538 2.046
H14 -0.702 1.038 -1.288
H15 -1.403 0.179 0.061
H16 1.036 -0.778 -1.515
H17 -0.750 -1.757 -2.952
H18 -1.872 -1.722 -1.578
H19 -0.851 -3.913 -0.944
H20 0.658 -3.444 -1.746
H21 -0.513 -2.105 0.751
H22 1.219 -2.306 0.420